Computed geometry (isolated molecules, Å, at the energy minimum)

C#CCCO[C@@H]1CC[C@]2(O)CSCOC[C@@H]2C1, C13H20O3S:

37
C#CCCO[C@@H]1CC[C@]2(O)CSCOC[C@@H]2C1
C -1.1498 4.0091 -4.0357
C -1.2735 2.8209 -3.8776
C -1.4025 1.3782 -3.6927
C -0.1055 0.7313 -3.2069
O 0.3142 1.2262 -1.9559
C -0.3403 0.6377 -0.8419
C -0.2490 1.6153 0.3106
C -0.9044 1.0280 1.5522
C -0.3092 -0.3087 1.9927
O -1.1900 -0.7814 3.0017
C 1.0924 -0.0884 2.5949
S 1.6315 -1.4429 3.6687
C 2.3261 -2.5967 2.4308
O 1.7566 -2.4971 1.1650
C 0.3379 -2.6306 1.1048
C -0.3135 -1.2877 0.8032
C 0.3067 -0.6837 -0.4587
H -1.0409 5.0559 -4.1726
H -2.2093 1.1738 -2.9874
H -1.6870 0.9145 -4.6394
H 0.6962 0.9541 -3.9085
H -0.2392 -0.3545 -3.1754
H -1.4006 0.4711 -1.0768
H -0.7309 2.5518 0.0310
H 0.8062 1.8388 0.4865
H -0.8519 1.7223 2.3917
H -1.9655 0.8509 1.3586
H -0.6924 -1.4096 3.5414
H 1.8454 0.0869 1.8293
H 1.0572 0.7835 3.2486
H 2.2015 -3.5910 2.8697
H 3.3836 -2.3858 2.2995
H 0.1269 -3.3234 0.2894
H -0.0478 -3.0652 2.0293
H -1.3736 -1.4920 0.6143
H 0.2218 -1.4051 -1.2750
H 1.3727 -0.5063 -0.3096

Rotational constants (GHz): 1.011, 0.200, 0.186

C#CCCOc1cc(/C=N\c2c(NC(C)=O)csc2C(=O)O)cs1, C16H14N2O4S2:

38
C#CCCOc1cc(/C=N\c2c(NC(C)=O)csc2C(=O)O)cs1
C 1.0721 0.2064 -6.0038
C 1.5183 -0.3610 -5.0397
C 2.0365 -1.0447 -3.8575
C 1.4938 -0.4669 -2.5664
O 1.9992 0.8599 -2.4449
C 1.5372 1.5362 -1.3809
C 0.7255 1.1352 -0.3628
C 0.4873 2.2033 0.5670
C -0.3146 2.1755 1.7841
N -1.1610 1.3058 2.1930
C -1.5386 0.2235 1.4001
C -1.2512 -1.1068 1.8296
N -0.5464 -1.2909 3.0172
C -0.1179 -2.4922 3.5076
C 0.6258 -2.4163 4.8168
O -0.3039 -3.5421 2.9220
C -1.7247 -2.0573 0.9645
S -2.5649 -1.3545 -0.3466
C -2.2735 0.2404 0.2331
C -2.7432 1.4174 -0.4906
O -2.5479 2.5650 -0.1728
O -3.4421 1.0795 -1.5984
C 1.1453 3.3540 0.2190
S 2.0237 3.1912 -1.2396
H 0.6863 0.7067 -6.8566
H 3.1251 -0.9874 -3.8435
H 1.7658 -2.1005 -3.8985
H 1.8297 -1.0617 -1.7136
H 0.4017 -0.4410 -2.5755
H 0.3309 0.1384 -0.2699
H -0.1502 3.0175 2.4525
H -0.3895 -0.4538 3.5546
H 0.2477 -3.1948 5.4734
H 1.6785 -2.6191 4.6279
H 0.5330 -1.4490 5.3052
H -1.6237 -3.1226 1.0600
H -3.7036 1.9120 -2.0102
H 1.1334 4.2946 0.7442

Rotational constants (GHz): 0.247, 0.137, 0.132

C#CCCOc1ccnnc1, C8H8N2O:

19
C#CCCOc1ccnnc1
C 3.2345 -2.9447 0.7964
C 2.6403 -2.1939 0.0656
C 1.8906 -1.2726 -0.7829
C 0.7612 -0.6256 -0.0040
O 0.0838 0.2363 -0.9105
C -0.9602 0.9306 -0.4200
C -1.4475 0.8753 0.8673
C -2.5466 1.6925 1.1437
N -3.1348 2.4960 0.2699
N -2.6526 2.5408 -0.9797
C -1.6148 1.7949 -1.3110
H 3.7702 -3.6136 1.4229
H 2.5512 -0.4967 -1.1690
H 1.4759 -1.8050 -1.6384
H 1.1539 -0.0499 0.8366
H 0.0747 -1.3839 0.3776
H -1.0266 0.2461 1.6355
H -2.9823 1.6997 2.1333
H -1.2710 1.8737 -2.3333

Rotational constants (GHz): 4.310, 0.452, 0.412